Calculated positions (Å) and forces (meV/Å, ±9), one bond to hydrogen stretched or pressed. Atoms in the order of the SMILES, hydrogens last

molecule,bond,relaxed length (Å),length (Å),"force on H, away from its neighbour (meV/Å)",energy above the relaxed shape (meV)
CC(C)[C@H]1N[C@H]1c1ccccc1,C8–H23,1.082,1.192,-2757,166

# CC(C)[C@H]1N[C@H]1c1ccccc1

27
positions, forces
C 0.098 1.817 1.558 28 -26 -10
C -0.943 0.754 1.230 -35 13 0
C -2.255 1.003 1.964 20 -18 9
C -0.411 -0.609 1.575 21 -11 4
N -1.032 -1.757 0.906 0 -3 -6
C 0.373 -1.434 0.614 -14 1 4
C 0.704 -0.962 -0.758 50 -35 154
C 2.008 -0.557 -1.040 1784 -103 1773
C 2.346 -0.090 -2.305 91 3 91
C 1.379 -0.025 -3.303 -20 -6 -2
C 0.080 -0.435 -3.030 -29 -22 30
C -0.258 -0.904 -1.763 39 32 -74
H 1.019 1.649 0.998 -17 2 13
H 0.338 1.804 2.623 2 1 -3
H -0.273 2.812 1.313 -8 20 -4
H -1.138 0.770 0.156 4 2 -3
H -2.097 0.998 3.045 -1 1 -3
H -2.983 0.231 1.722 -1 2 1
H -2.675 1.971 1.693 -6 14 -2
H -0.149 -0.736 2.622 -2 0 1
H -1.081 -2.553 1.529 -1 1 -3
H 1.125 -2.076 1.059 2 10 -12
H 2.838 -0.611 -0.186 -1927 122 -1968
H 3.360 0.222 -2.511 8 3 -8
H 1.639 0.338 -4.288 9 -2 8
H -0.674 -0.394 -3.804 5 1 2
H -1.263 -1.231 -1.539 -3 0 9